Calculated bonds broken and formed (isolated molecules, 298.15 K, bond dissociation enthalpies in kcal/mol, machine-learned potential, ±0.7 kcal/mol)

OCCc1cc(-c2ccc(C(F)(F)F)cc2)on1 + methane (C) → CC(F)(F)F + OCCc1cc(-c2ccccc2)on1: ΔH -1.1 kcal/mol
  broken: C-C in OCCc1cc(-c2ccc(C(F)(F)F)cc2)on1 110.2, C-H in methane (C) 104.7
  formed: C-C in CC(F)(F)F 102.9, C-H in OCCc1cc(-c2ccccc2)on1 113.1